Computed conformers of CC(C)[C@H](C[C@H]1CCS[C@@H](OC(F)(F)F)C1)NN (isolated molecules, atoms numbered as in the SMILES, hydrogens last, from a machine-learned potential, ±0.1 kcal/mol)

conformer	shape	ΔE (kcal/mol)
1	C1-C2-C4-C5 56°; C2-C4-C5-C6 52°; C4-C5-C6-C7 59°; S9-C10-O11-C12 -123°; C10-O11-C12-F13 -180°; C5 on C6 equatorial; O11 on C10 equatorial	0.00
2	C1-C2-C4-C5 -73°; C2-C4-C5-C6 156°; C4-C5-C6-C7 164°; S9-C10-O11-C12 -97°; C10-O11-C12-F13 56°	0.55
3	C1-C2-C4-C5 163°; C2-C4-C5-C6 144°; C4-C5-C6-C7 -70°; S9-C10-O11-C12 -117°; C10-O11-C12-F13 180°; C5 on C6 equatorial; O11 on C10 equatorial	0.93
4	C1-C2-C4-C5 54°; C2-C4-C5-C6 144°; C4-C5-C6-C7 63°; S9-C10-O11-C12 -92°; C10-O11-C12-F13 -65°	1.15
5	C1-C2-C4-C5 -72°; C2-C4-C5-C6 140°; C4-C5-C6-C7 -71°; S9-C10-O11-C12 85°; C10-O11-C12-F13 -47°; C5 on C6 equatorial; O11 on C10 equatorial	1.95